Computed enthalpies of homolysis (isolated molecules, 298.15 K, ±0.6 kcal/mol)

CC(C)C1CCCC(Cc2ccccc2)N1:

| bond | radicals formed | enthalpy of homolysis (kcal/mol) |
| --- | --- | --- |
| C-C | CC(C)C1CCC[CH]N1 + benzyl radical, [CH2]c1ccccc1 | 71.3 |
| C-C | isopropyl radical, C[CH]C + [CH]1CCCC(Cc2ccccc2)N1 | 79.1 |
| C-C | methyl radical, [CH3] + C[CH]C1CCCC(Cc2ccccc2)N1 | 88.1 |
| C-H | CC(C)C1CCCC([CH]c2ccccc2)N1 + hydrogen atom, [H] | 88.7 |
| C-H | CC(C)C1CCC[C](Cc2ccccc2)N1 + hydrogen atom, [H] | 89.3 |
| C-H | CC(C)[C]1CCCC(Cc2ccccc2)N1 + hydrogen atom, [H] | 90.6 |
| N-H | CC(C)C1CCCC(Cc2ccccc2)[N]1 + hydrogen atom, [H] | 93.5 |
| C-H | C[C](C)C1CCCC(Cc2ccccc2)N1 + hydrogen atom, [H] | 94.6 |
| C-H | CC(C)C1C[CH]CC(Cc2ccccc2)N1 + hydrogen atom, [H] | 98.9 |
| C-H | CC(C)C1CC[CH]C(Cc2ccccc2)N1 + hydrogen atom, [H] | 98.9 |
| C-H | [CH2]C(C)C1CCCC(Cc2ccccc2)N1 + hydrogen atom, [H] | 99.6 |
| C-H | CC(C)C1[CH]CCC(Cc2ccccc2)N1 + hydrogen atom, [H] | 99.8 |
| C-C | [CH2]C1CCCC(C(C)C)N1 + phenyl radical, [c]1ccccc1 | 103.2 |
| C-H | CC(C)C1CCCC(Cc2c[c]ccc2)N1 + hydrogen atom, [H] | 110.6 |
| C-H | CC(C)C1CCCC(Cc2cc[c]cc2)N1 + hydrogen atom, [H] | 111.1 |
| C-H | CC(C)C1CCCC(Cc2[c]cccc2)N1 + hydrogen atom, [H] | 112.6 |

CC(C)C1CCCC(N(C)C)N1:

| bond | radicals formed | enthalpy of homolysis (kcal/mol) |
| --- | --- | --- |
| C-N | CC(C)C1CCC[CH]N1 + C[N]C | 74.6 |
| C-N | C[N]C1CCCC(C(C)C)N1 + methyl radical, [CH3] | 78.5 |
| C-C | isopropyl radical, C[CH]C + CN(C)C1CCC[CH]N1 | 80.3 |
| C-C | methyl radical, [CH3] + C[CH]C1CCCC(N(C)C)N1 | 88.2 |
| C-H | CC(C)[C]1CCCC(N(C)C)N1 + hydrogen atom, [H] | 90.9 |
| C-H | CC(C)C1CCC[C](N(C)C)N1 + hydrogen atom, [H] | 91.0 |
| C-H | [CH2]N(C)C1CCCC(C(C)C)N1 + hydrogen atom, [H] | 92.2 |
| N-H | CC(C)C1CCCC(N(C)C)[N]1 + hydrogen atom, [H] | 93.9 |
| C-H | C[C](C)C1CCCC(N(C)C)N1 + hydrogen atom, [H] | 96.2 |
| C-H | CC(C)C1C[CH]CC(N(C)C)N1 + hydrogen atom, [H] | 98.8 |
| C-H | CC(C)C1[CH]CCC(N(C)C)N1 + hydrogen atom, [H] | 99.9 |
| C-H | CC(C)C1CC[CH]C(N(C)C)N1 + hydrogen atom, [H] | 100.4 |
| C-H | [CH2]C(C)C1CCCC(N(C)C)N1 + hydrogen atom, [H] | 101.0 |